**Calculated conformers (gas phase, atoms numbered as in the SMILES, hydrogens last, ±0.4 kJ/mol)**

**C[Si](C)(C)C1=C[C@H]1c1cccs1**

| conformer | shape | energy above the lowest (kJ/mol) |
| --- | --- | --- |
| 1 | C1-Si2-C5-C6 4°; C6-C7-C8-C9 -157° | 0.0 |
| 2 | C1-Si2-C5-C6 -127°; C6-C7-C8-C9 -157° | 0.1 |
| 3 | C1-Si2-C5-C6 8°; C6-C7-C8-C9 18° | 3.0 |

**C[Si](C)(C)[C@H]1C=C1C(=O)O**

| conformer | shape | energy above the lowest (kJ/mol) |
| --- | --- | --- |
| 1 | C1-Si2-C5-C6 90°; C6-C7-C8-O9 163°; C7-C8-O10-H22 179° | 0.0 |
| 2 | C1-Si2-C5-C6 90°; C6-C7-C8-O9 -3°; C7-C8-O10-H22 180° | 1.5 |
| 3 | C1-Si2-C5-C6 -30°; C6-C7-C8-O9 152°; C7-C8-O10-H22 -2° | 13.7 |
| 4 | C1-Si2-C5-C6 -27°; C6-C7-C8-O9 2°; C7-C8-O10-H22 1° | 13.9 |

**Cc1ccc(C2=C[C@H]2CCO)cc1**

| conformer | shape | energy above the lowest (kJ/mol) |
| --- | --- | --- |
| 1 | C4-C5-C6-C7 -178°; C7-C8-C9-C10 36°; C8-C9-C10-O11 74°; C9-C10-O11-H25 -69° | 0.0 |
| 2 | C4-C5-C6-C7 173°; C7-C8-C9-C10 163°; C8-C9-C10-O11 -61°; C9-C10-O11-H25 -56° | 1.1 |
| 3 | C4-C5-C6-C7 -175°; C7-C8-C9-C10 173°; C8-C9-C10-O11 -64°; C9-C10-O11-H25 -179° | 3.0 |
| 4 | C4-C5-C6-C7 180°; C7-C8-C9-C10 -72°; C8-C9-C10-O11 -60°; C9-C10-O11-H25 62° | 3.5 |
| 5 | C4-C5-C6-C7 180°; C7-C8-C9-C10 -85°; C8-C9-C10-O11 -178°; C9-C10-O11-H25 179° | 4.7 |